A relaxed molecule: computed positions (Å); atoms in the order of the SMILES, hydrogens last

**CC(=O)OC(=O)CC(C)C**

atom,x (Å),y (Å),z (Å)
C1,-2.536,-0.781,2.893
C2,-1.887,-0.256,1.652
O3,-2.264,-0.427,0.524
O4,-0.783,0.477,1.954
C5,-0.079,1.004,0.843
O6,-0.126,2.173,0.638
C7,0.765,-0.014,0.140
C8,1.311,0.466,-1.200
C9,2.357,-0.520,-1.706
C10,0.187,0.632,-2.213
H11,-3.403,-1.372,2.622
H12,-2.832,0.054,3.524
H13,-1.825,-1.383,3.453
H14,1.579,-0.254,0.832
H15,0.179,-0.925,0.017
H16,1.786,1.436,-1.039
H17,2.770,-0.188,-2.658
H18,1.914,-1.505,-1.860
H19,3.180,-0.627,-0.999
H20,-0.558,1.348,-1.871
H21,0.580,0.982,-3.168
H22,-0.316,-0.322,-2.384

Bonds of each atom but hydrogen, with their lengths:
C1: C2 1.496, H11 1.084, H12 1.088, H13 1.087
C2: C1 1.496, O3 1.202, O4 1.359
O3: C2 1.202
O4: C2 1.359, C5 1.417
C5: O4 1.417, O6 1.188, C7 1.498
O6: C5 1.188
C7: C5 1.498, C8 1.525, H14 1.095, H15 1.090
C8: C7 1.525, C9 1.524, C10 1.522, H16 1.092
C9: C8 1.524, H17 1.090, H18 1.091, H19 1.090
C10: C8 1.522, H20 1.088, H21 1.090, H22 1.092

Double bonds: C2=O3, C5=O6

Angles: C1–C2–O3 126°, C1–C2–O4 111°, O3–C2–O4 123°, C2–O4–C5 115°, O4–C5–O6 119°, O4–C5–C7 113°, O6–C5–C7 128°, C5–C7–C8 114°, C7–C8–C9 110°, C7–C8–C10 111°, C9–C8–C10 111°